# Calculated conformers (gas phase, atoms numbered as in the SMILES, hydrogens last, ±0.4 kJ/mol)

## N#CC\C=C/C=C/C=C/[C@H]1CO1

conformer: shape, energy above the lowest (kJ/mol)
1: C2-C3-C4-C5 -118°; C4-C5-C6-C7 180°; C6-C7-C8-C9 179°; C8-C9-C10-C11 152°, 0.00
2: C2-C3-C4-C5 127°; C4-C5-C6-C7 179°; C6-C7-C8-C9 180°; C8-C9-C10-C11 152°, 0.25
3: C2-C3-C4-C5 124°; C4-C5-C6-C7 180°; C6-C7-C8-C9 180°; C8-C9-C10-C11 -68°, 1.78
4: C2-C3-C4-C5 -121°; C4-C5-C6-C7 180°; C6-C7-C8-C9 179°; C8-C9-C10-C11 -69°, 2.10
5: C2-C3-C4-C5 -141°; C4-C5-C6-C7 -40°; C6-C7-C8-C9 179°; C8-C9-C10-C11 -67°, 13.10

## N#Cc1ccc(Nc2cccn2C(=O)Nc2c[nH]cn2)cc1

1: C5-C6-N7-C8 19°; C6-N7-C8-C9 86°; C11-N12-C13-O14 -7°; N12-C13-N15-C16 178°; C13-N15-C16-C17 1°, 0.00
2: C5-C6-N7-C8 164°; C6-N7-C8-C9 -88°; C11-N12-C13-O14 8°; N12-C13-N15-C16 -177°; C13-N15-C16-C17 -1°, 0.02
3: C5-C6-N7-C8 -167°; C6-N7-C8-C9 91°; C11-N12-C13-O14 -10°; N12-C13-N15-C16 176°; C13-N15-C16-C17 2°, 0.13
4: C5-C6-N7-C8 173°; C6-N7-C8-C9 -29°; C11-N12-C13-O14 -158°; N12-C13-N15-C16 -176°; C13-N15-C16-C17 0°; hydrogen bond N7-H···O14 1.93 Å, 2.80
5: C5-C6-N7-C8 -178°; C6-N7-C8-C9 36°; C11-N12-C13-O14 158°; N12-C13-N15-C16 177°; C13-N15-C16-C17 0°; hydrogen bond N7-H···O14 1.95 Å, 2.88

## O=C(O)c1nccc([N+](=O)[O-])n1

1: O1-C2-O3-H13 180°; O1-C2-C4-N5 0°; C7-C8-N9-O10 180°; hydrogen bond O3-H···N12 2.02 Å, 0.00
2: O1-C2-O3-H13 -180°; O1-C2-C4-N5 180°; C7-C8-N9-O10 -180°; hydrogen bond O3-H···N5 2.01 Å, 1.97
3: O1-C2-O3-H13 0°; O1-C2-C4-N5 0°; C7-C8-N9-O10 0°, 6.97
4: O1-C2-O3-H13 0°; O1-C2-C4-N5 179°; C7-C8-N9-O10 180°, 7.77

## CC(=O)c1ccc(C)o1

1: C1-C2-C4-C5 -180°, 0.00
2: C1-C2-C4-C5 0°, 4.20

## CC(=O)CCN1CO[C@]2(O)CN[C@@H]12

1: C1-C2-C4-C5 151°; C2-C4-C5-N6 -72°; C4-C5-N6-C7 -175°; O8-C9-O10-H23 69°, 0.00
2: C1-C2-C4-C5 177°; C2-C4-C5-N6 179°; C4-C5-N6-C7 178°; O8-C9-O10-H23 61°, 6.84
3: C1-C2-C4-C5 158°; C2-C4-C5-N6 -84°; C4-C5-N6-C7 168°; O8-C9-O10-H23 61°, 6.92
4: C1-C2-C4-C5 -60°; C2-C4-C5-N6 -48°; C4-C5-N6-C7 -66°; O8-C9-O10-H23 57°, 10.99
5: C1-C2-C4-C5 -166°; C2-C4-C5-N6 78°; C4-C5-N6-C7 -84°; O8-C9-O10-H23 61°, 12.85

## N=C(Cl)CO

1: N1-C2-C4-O5 0°; C2-C4-O5-H9 0°; hydrogen bond O5-H···N1 2.09 Å, 0.00
2: N1-C2-C4-O5 -129°; C2-C4-O5-H9 -62°, 10.90
3: N1-C2-C4-O5 3°; C2-C4-O5-H9 85°, 13.68
4: N1-C2-C4-O5 0°; C2-C4-O5-H9 177°; hydrogen bond N1-H···O5 2.20 Å, 14.83
5: N1-C2-C4-O5 -130°; C2-C4-O5-H9 60°, 30.20